Computed positions (Å), relaxed molecules. Atoms in no particular order

atom	x (Å)	y (Å)	z (Å)
C1	-2.00	-3.40	-0.61
F2	-3.18	-3.35	0.01
H3	0.29	3.52	-0.98
H4	1.64	1.43	-0.62
H5	2.82	2.24	1.29
H6	1.91	2.71	2.82
C7	0.70	-0.77	0.24
C8	-0.07	-2.03	0.08
H9	-1.18	2.56	-0.73
F10	-1.33	-4.44	-0.10
F11	-2.26	-3.69	-1.90
H12	-1.76	-1.25	-0.90
H13	0.41	-2.92	0.48
O14	-0.05	0.31	-0.27
H15	0.94	-0.61	1.29
C16	-0.15	2.53	-1.06
C17	-1.26	-2.12	-0.49
C18	0.73	2.04	1.20
H19	-0.22	2.15	1.73
H20	1.65	-0.85	-0.30
C21	0.63	1.55	-0.21
C22	1.88	2.35	1.80
Cl23	-0.13	2.06	-2.77

Bonds of each atom but hydrogen, with their lengths:
C1: F2 1.33, F10 1.34, F11 1.35, C17 1.48
F2: C1 1.33
C7: C8 1.49, O14 1.41, H15 1.09, H20 1.10
C8: C7 1.49, H13 1.09, C17 1.32
F10: C1 1.34
F11: C1 1.35
O14: C7 1.41, C21 1.42
C16: H3 1.09, H9 1.08, C21 1.51, Cl23 1.77
C17: C1 1.48, C8 1.32, H12 1.08
C18: H19 1.09, C21 1.50, C22 1.33
C21: H4 1.10, O14 1.42, C16 1.51, C18 1.50
C22: H5 1.08, H6 1.08, C18 1.33
Cl23: C16 1.77

Double bonds: C8=C17, C18=C22

SMILES: C=C[C@H](CCl)OC/C=C/C(F)(F)F

Atoms in the order of the SMILES: C22, C18, C21, C16, Cl23, O14, C7, C8, C17, C1, F10, F2, F11

atom	x (Å)	y (Å)	z (Å)
C1	-0.08	-2.57	-0.88
O2	-1.40	-0.63	-1.52
H3	-1.79	1.15	-0.04
H4	1.37	-3.46	-2.19
H5	2.24	2.94	2.22
C6	0.99	-2.48	-1.94
C7	0.27	0.80	0.48
C8	1.41	1.31	1.11
O9	0.46	-0.44	-0.11
H10	0.36	-3.03	0.01
C11	-0.65	-1.21	-0.49
H12	2.31	0.72	1.11
H13	1.80	-1.83	-1.63
N14	-2.26	-1.62	1.56
H15	-1.88	3.32	1.09
C16	1.36	2.55	1.73
H17	-0.92	-0.78	-2.34
C18	-0.91	1.52	0.46
H19	-0.90	-3.20	-1.22
C20	-1.58	-1.40	0.66
C21	0.17	3.28	1.73
H22	0.13	4.24	2.22
C23	-0.95	2.76	1.10
F24	0.45	-1.93	-3.11

Bonds of each atom but hydrogen, with their lengths:
C1: C6 1.51, H10 1.09, C11 1.53, H19 1.09
O2: C11 1.40, H17 0.96
C6: C1 1.51, H4 1.08, H13 1.08, F24 1.40
C7: C8 1.40, O9 1.39, C18 1.38
C8: C7 1.40, H12 1.08, C16 1.39
O9: C7 1.39, C11 1.40
C11: C1 1.53, O2 1.40, O9 1.40, C20 1.49
N14: C20 1.15
C16: H5 1.08, C8 1.39, C21 1.40
C18: H3 1.08, C7 1.38, C23 1.40
C20: C11 1.49, N14 1.15
C21: C16 1.40, H22 1.08, C23 1.39
C23: H15 1.09, C18 1.40, C21 1.39
F24: C6 1.40

Triple bond: N14#C20
Aromatic bonds: C7:C8, C7:C18, C8:C16, C16:C21, C18:C23, C21:C23

SMILES: N#C[C@](O)(CCF)Oc1ccccc1

Atoms in the order of the SMILES: N14, C20, C11, O2, C1, C6, F24, O9, C7, C18, C23, C21, C16, C8

atom	x (Å)	y (Å)	z (Å)
O1	-2.05	-1.60	0.64
Br2	1.71	2.05	-1.01
H3	-1.78	1.13	1.01
C4	3.47	-1.02	0.45
C5	0.29	0.51	0.94
H6	3.03	0.77	1.47
H7	-3.89	0.26	-0.38
H8	-3.02	0.60	-1.92
H9	0.51	1.32	1.64
H10	3.19	-1.72	-0.32
O11	-0.87	-1.14	-1.49
H12	4.38	-1.22	1.00
H13	-3.69	-1.02	-1.61
C14	-1.05	0.79	0.28
H15	0.22	-0.41	1.52
C16	-3.24	-0.14	-1.15
C17	1.47	0.36	-0.02
S18	-1.73	-0.70	-0.43
C19	2.74	0.06	0.70
H20	1.26	-0.38	-0.79
H21	-0.96	1.52	-0.52

Bonds of each atom but hydrogen, with their lengths:
O1: S18 1.43
Br2: C17 1.97
C4: H10 1.08, H12 1.08, C19 1.33
C5: H9 1.09, C14 1.52, H15 1.09, C17 1.53
O11: S18 1.43
C14: H3 1.09, C5 1.52, S18 1.79, H21 1.09
C16: H7 1.08, H8 1.09, H13 1.09, S18 1.76
C17: Br2 1.97, C5 1.53, C19 1.49, H20 1.09
S18: O1 1.43, O11 1.43, C14 1.79, C16 1.76
C19: C4 1.33, H6 1.09, C17 1.49

Double bonds: O1=S18, C4=C19, O11=S18

SMILES: C=C[C@H](Br)CCS(C)(=O)=O

Atoms in the order of the SMILES: C4, C19, C17, Br2, C5, C14, S18, C16, O1, O11

atom	x (Å)	y (Å)	z (Å)
C1	1.98	-0.56	-1.32
H2	3.67	-1.51	-2.25
F3	2.10	-2.79	-1.97
C4	2.67	-1.57	-1.86
H5	0.29	-1.57	-0.80
H6	-0.25	2.34	0.55
H7	-3.31	-0.33	1.96
H8	0.01	1.29	-2.32
C9	0.27	0.23	0.20
H10	-2.18	-1.13	3.08
C11	-0.91	-0.41	0.91
N12	0.67	-0.64	-0.89
H13	1.06	0.31	0.96
C14	-0.07	1.63	-0.25
C15	-2.46	-0.18	2.63
C16	-0.16	2.00	-1.53
O17	-1.35	0.37	1.90
H18	-0.41	3.02	-1.79
O19	-1.38	-1.48	0.63
H20	-2.69	0.56	3.39
H21	2.46	0.41	-1.25

Bonds of each atom but hydrogen, with their lengths:
C1: C4 1.34, N12 1.38, H21 1.08
F3: C4 1.35
C4: C1 1.34, H2 1.08, F3 1.35
C9: C11 1.52, N12 1.45, H13 1.10, C14 1.51
C11: C9 1.52, O17 1.33, O19 1.20
N12: C1 1.38, H5 1.01, C9 1.45
C14: H6 1.08, C9 1.51, C16 1.34
C15: H7 1.09, H10 1.09, O17 1.44, H20 1.09
C16: H8 1.08, C14 1.34, H18 1.08
O17: C11 1.33, C15 1.44
O19: C11 1.20

Double bonds: C1=C4, C11=O19, C14=C16

SMILES: C=C[C@H](N/C=C\F)C(=O)OC

Atoms in the order of the SMILES: C16, C14, C9, N12, C1, C4, F3, C11, O19, O17, C15